## Geometry and vibrations of COCCC(=O)SCC1CC1, C8H14O2S, calculated (isolated molecules, Å, at the energy minimum)

Frequencies (harmonic, cm-1): 22, 37, 54, 79, 83, 112, 170, 217, 228, 259, 296, 314, 367, 408, 497, 500, 552, 725, 739, 780, 802, 847, 851, 879, 945, 975, 992, 1037, 1039, 1049, 1076, 1116, 1130, 1150, 1173, 1189, 1202, 1206, 1224, 1261, 1264, 1281, 1284, 1380, 1410, 1424, 1452, 1456, 1476, 1480, 1500, 1510, 1518, 1526, 1739, 2993, 2999, 3040, 3054, 3056, 3060, 3112, 3121, 3142, 3143, 3147, 3187, 3229, 3242
Zero-point energy: 132.7 kcal/mol
Entropy at 298.15 K (vibrations below 60 cm^-1 counted as 60): 478.1 J/(mol K)
Rotational constants (GHz): 2.644, 0.374, 0.366

25
C8H14O2S
O 0.0187 -0.9070 0.5783
C 0.4211 1.1468 1.7500
C -2.5168 0.3333 3.7311
H 1.4945 1.0721 1.9367
S 0.0016 1.2253 -0.9644
H 0.3823 -1.3522 -4.5114
H 3.0583 -0.4140 -3.2528
C 0.1261 0.2952 0.5322
C -0.2285 -0.1366 -2.1351
H -2.2599 0.7336 4.7168
H -0.6352 0.3280 -3.0339
H 1.7329 0.6620 -3.8827
H 0.1849 2.1914 1.5506
C 2.0027 -0.2823 -3.4317
H 1.6960 -2.4435 -3.8829
C -0.3439 0.6506 2.9548
H -3.5481 0.5843 3.5020
H 1.4600 -1.4187 -1.6148
C 1.0397 -0.8741 -2.4476
H -0.0085 1.1704 3.8594
H -0.9820 -0.7975 -1.7102
H -0.1710 -0.4223 3.0857
O -1.7111 0.9024 2.7255
H -2.4051 -0.7545 3.7533
C 1.1912 -1.4929 -3.8092